Distorted molecules: computed forces (kcal/mol/Å, ±0.2) and positions (Å); atoms in the order of the SMILES, hydrogens last

## COc1ccc(/C=[N+](/C)[O-])cc1

Energy above the relaxed shape: 150.9 kcal/mol

23
forces, positions
C 87.8 74.5 -118.8 3.559 -0.420 -2.290
O -138.7 -47.7 -38.2 2.352 -0.630 -2.699
C -103.2 -32.1 27.6 1.400 -0.449 -1.805
C 153.9 69.3 43.3 -0.171 -0.922 -2.095
C 74.5 -28.1 -63.3 -1.044 -0.592 -1.093
C -30.8 48.5 32.5 -0.699 -0.104 0.121
C 381.3 83.4 57.8 -1.961 0.154 0.996
N -246.2 -54.9 -6.6 -1.704 0.634 2.197
C -7.8 177.5 -248.2 -3.125 0.686 3.101
O 162.0 54.6 53.0 -0.898 1.122 2.868
C -44.1 -19.8 109.9 0.628 0.342 0.323
C -44.1 16.8 4.7 1.692 0.015 -0.533
H 21.0 8.5 -6.1 3.651 0.648 -2.105
H 16.8 26.4 21.9 4.096 -0.830 -3.186
H 30.7 -72.4 110.7 3.922 -0.873 -1.514
H -25.5 -15.9 -25.2 -0.225 -1.090 -3.127
H -103.6 -16.5 -12.2 -1.971 -0.767 -1.389
H -257.1 -83.6 -61.4 -2.787 -0.101 0.802
H 27.4 -123.5 190.0 -3.022 0.221 3.877
H 10.5 -37.7 6.5 -3.233 1.818 3.235
H -7.6 -18.9 10.5 -3.922 0.481 2.396
H 14.2 -9.7 -81.0 0.714 0.667 1.516
H 28.5 1.3 -7.4 2.614 0.308 -0.115

Bond to hydrogen, length, relaxed length, force on H away from its neighbour:
C1–H13 1.088 1.091 9.1
C1–H14 1.122 1.085 -19.1
C1–H15 0.969 1.091 134.0
C4–H16 1.047 1.081 28.7
C5–H17 0.989 1.083 103.7
C7–H18 0.886 1.078 277.2
C9–H19 0.910 1.085 228.1
C9–H20 1.145 1.085 -37.5
C9–H21 1.084 1.086 2.3
C11–H22 1.239 1.078 -79.5
C12–H23 1.054 1.079 22.4

## COCC(=O)O/N=C/C#N

Energy above the relaxed shape: 103.2 kcal/mol

16
forces, positions
C 220.3 56.3 -86.0 2.215 -0.669 1.757
O -68.0 4.5 -6.6 2.068 -1.026 0.407
C 135.5 32.6 -186.3 0.671 -0.722 0.113
C 1.0 -58.9 24.9 0.714 0.884 -0.283
O -78.4 -23.1 -23.4 1.679 1.601 -0.139
O 183.8 154.6 20.8 -0.615 1.237 -0.799
N 74.9 -194.1 64.2 -1.471 0.360 -0.924
C -268.1 136.1 -109.3 -2.487 0.817 -1.268
C 330.3 204.9 80.1 -3.779 0.040 -1.486
N -273.5 -189.2 -72.6 -4.618 -0.568 -1.722
H -69.6 34.1 8.4 3.356 -1.138 1.934
H -113.4 -75.6 104.3 1.565 -1.131 2.261
H -4.2 -18.0 9.4 2.263 0.438 1.843
H -3.4 38.1 67.8 0.516 -1.325 -0.957
H -72.7 -27.0 77.6 0.023 -0.966 0.809
H 5.3 -75.2 26.8 -2.580 2.021 -1.605

Bond to hydrogen, length, relaxed length, force on H away from its neighbour:
C1–H11 1.246 1.085 -75.4
C1–H12 0.943 1.093 170.9
C1–H13 1.111 1.091 -17.4
C3–H14 1.238 1.089 -76.7
C3–H15 0.982 1.095 109.7
C8–H16 1.254 1.084 -79.8